Reaction enthalpies from bond strengths, calculated (gas phase, 298.15 K, bond dissociation enthalpies in kcal/mol, ±0.5 kcal/mol)

CC1CC(C#N)C(=O)O1 + BrBr (bromine) -> N#CC1CC(Br)OC1=O + CBr (bromomethane); broken C-C in CC1CC(C#N)C(=O)O1 91.0, Br-Br in BrBr (bromine) 46.0; formed C-Br in N#CC1CC(Br)OC1=O 68.3, C-Br in CBr (bromomethane) 70.2; ΔH 137.0 - 138.5 = -1.5 kcal/mol

CC1CC(C(C)(C)C)OC1=O + ClCl (chlorine) -> CCl (chloromethane) + CC(C)(C)C1CC(Cl)C(=O)O1; broken C-C in CC1CC(C(C)(C)C)OC1=O 85.3, Cl-Cl in ClCl (chlorine) 57.8; formed C-Cl in CCl (chloromethane) 83.6, C-Cl in CC(C)(C)C1CC(Cl)C(=O)O1 76.0; ΔH 143.1 - 159.6 = -16.5 kcal/mol